Bond dissociation enthalpies (computed, isolated molecules, 298.15 K, ±2 kJ/mol)

**CN(C)C1CCC(F)C1**

bond: radicals formed; bond dissociation enthalpy (kJ/mol)
C-N: C[N]C + FC1C[CH]CC1; 322
C-N: [CH3] + C[N]C1CCC(F)C1; 325
C-H: CN(C)[C]1CCC(F)C1 + [H]; 380
C-H: [CH2]N(C)C1CCC(F)C1 + [H]; 389
C-H: CN(C)C1C[CH]C(F)C1 + [H]; 407
C-H: CN(C)C1CC[C](F)C1 + [H]; 411
C-H: CN(C)C1[CH]CC(F)C1 + [H]; 411
C-H: CN(C)C1[CH]C(F)CC1 + [H]; 414
C-F: CN(C)C1C[CH]CC1 + [F]; 471

**CN(C)C1CCC(N)C1**

C-N: C[N]C + NC1C[CH]CC1; 320
C-N: [CH3] + C[N]C1CCC(N)C1; 324
C-N: CN(C)C1C[CH]CC1 + [NH2]; 348
C-H: CN(C)C1CC[C](N)C1 + [H]; 375
C-H: CN(C)[C]1CCC(N)C1 + [H]; 377
C-H: [CH2]N(C)C1CCC(N)C1 + [H]; 389
C-H: CN(C)C1C[CH]C(N)C1 + [H]; 405
C-H: CN(C)C1[CH]CC(N)C1 + [H]; 409
C-H: CN(C)C1[CH]C(N)CC1 + [H]; 411
N-H: CN(C)C1CCC([NH])C1 + [H]; 419